# Bond dissociation enthalpies, computed (isolated molecules, 298.15 K, machine-learned potential, ±2 kJ/mol)

## C#CCCC(=O)C=CC=O

bond	radicals formed	bond dissociation enthalpy (kJ/mol)
C-C	[C]#C + [CH2]CC(=O)C=CC=O	521
C-C	C#C[CH2] + [CH2]C(=O)C=CC=O	303
C-C	C#CC[CH2] + O=[C]C=CC=O	358
C-C	C#CCC[C]=O + [CH]=CC=O	398
C-C	[CH]=CC(=O)CCC#C + [CH]=O	397
C-H	[C]#CCCC(=O)C=CC=O + [H]	558
C-H	C#C[CH]CC(=O)C=CC=O + [H]	373
C-H	C#CC[CH]C(=O)C=CC=O + [H]	385
C-H	C#CCCC(=O)[C]=CC=O + [H]	455
C-H	C#CCCC(=O)C=[C]C=O + [H]	460
C-H	C#CCCC(=O)C=C[C]=O + [H]	380

## CC(=O)N1COCC2CNCCCC21

bond	radicals formed	bond dissociation enthalpy (kJ/mol)
C-C	[CH3] + O=[C]N1COCC2CNCCCC21	358
C-N	C[C]=O + C1CNCC2COC[N]C2C1	381
C-H	[CH2]C(=O)N1COCC2CNCCCC21 + [H]	416
C-H	CC(=O)N1[CH]OCC2CNCCCC21 + [H]	380
C-H	CC(=O)N1CO[CH]C2CNCCCC21 + [H]	399
C-H	CC(=O)N1COC[C]2CNCCCC21 + [H]	403
C-H	CC(=O)N1COCC2[CH]NCCCC21 + [H]	378
N-H	CC(=O)N1COCC2C[N]CCCC21 + [H]	392
C-H	CC(=O)N1COCC2CN[CH]CCC21 + [H]	384
C-H	CC(=O)N1COCC2CNC[CH]CC21 + [H]	397
C-H	CC(=O)N1COCC2CNCC[CH]C21 + [H]	402
C-H	CC(=O)N1COCC2CNCCC[C]21 + [H]	385

## CC(=N)OCc1ccco1

bond	radicals formed	bond dissociation enthalpy (kJ/mol)
C-C	[CH3] + N=[C]OCc1ccco1	397
C-O	C[C]=N + [O]Cc1ccco1	413
C-O	CC(=N)[O] + [CH2]c1ccco1	265
C-C	[CH2]OC(C)=N + [c]1ccco1	460
C-H	[CH2]C(=N)OCc1ccco1 + [H]	403
N-H	CC(=[N])OCc1ccco1 + [H]	411
C-H	CC(=N)O[CH]c1ccco1 + [H]	358
C-H	CC(=N)OCc1[c]cco1 + [H]	503
C-H	CC(=N)OCc1c[c]co1 + [H]	501
C-H	CC(=N)OCc1cc[c]o1 + [H]	500

## CC(C)(C)C(CF)CCF

bond	radicals formed	bond dissociation enthalpy (kJ/mol)
C-C	[CH3] + C[C](C)C(CF)CCF	353
C-C	C[C](C)C + FC[CH]CCF	347
C-C	CC(C)(C)[CH]CCF + [CH2]F	369
C-F	[CH2]C(CCF)C(C)(C)C + [F]	467
C-C	CC(C)(C)[CH]CF + [CH2]CF	364
C-C	[CH2]C(CF)C(C)(C)C + [CH2]F	382
C-F	[CH2]CC(CF)C(C)(C)C + [F]	475
C-H	[CH2]C(C)(C)C(CF)CCF + [H]	427
C-H	CC(C)(C)[C](CF)CCF + [H]	405
C-H	CC(C)(C)C([CH]F)CCF + [H]	411
C-H	CC(C)(C)C([CH]CF)CF + [H]	414
C-H	CC(C)(C)C(CF)C[CH]F + [H]	417

## O=C(CBr)c1cccc([N+](=O)[O-])c1

bond	radicals formed	bond dissociation enthalpy (kJ/mol)
C-C	O=[C]c1cccc([N+](=O)[O-])c1 + [CH2]Br	344
C-Br	[CH2]C(=O)c1cccc([N+](=O)[O-])c1 + [Br]	259
C-C	O=[C]CBr + O=[N+]([O-])c1c[c]ccc1	405
C-H	O=C([CH]Br)c1cccc([N+](=O)[O-])c1 + [H]	384
C-H	O=C(CBr)c1[c]ccc([N+](=O)[O-])c1 + [H]	473
C-H	O=C(CBr)c1c[c]cc([N+](=O)[O-])c1 + [H]	476
C-H	O=C(CBr)c1cc[c]c([N+](=O)[O-])c1 + [H]	485
C-H	O=C(CBr)c1[c]c([N+](=O)[O-])ccc1 + [H]	480
C-N	O=C(CBr)c1c[c]ccc1 + O=[N+][O-]	304

## C=CC=C(C=O)c1ccc([N+](=O)[O-])cc1

bond	radicals formed	bond dissociation enthalpy (kJ/mol)
C-C	[CH]=C + [CH]=C(C=O)c1ccc([N+](=O)[O-])cc1	496
C-C	C=CC=[C]c1ccc([N+](=O)[O-])cc1 + [CH]=O	371
C-C	C=CC=[C]C=O + O=[N+]([O-])c1cc[c]cc1	494
C-H	[CH]=CC=C(C=O)c1ccc([N+](=O)[O-])cc1 + [H]	472
C-H	C=[C]C=C(C=O)c1ccc([N+](=O)[O-])cc1 + [H]	402
C-H	C=C[C]=C(C=O)c1ccc([N+](=O)[O-])cc1 + [H]	430
C-H	C=CC=C([C]=O)c1ccc([N+](=O)[O-])cc1 + [H]	379
C-H	C=CC=C(C=O)c1[c]cc([N+](=O)[O-])cc1 + [H]	477
C-H	C=CC=C(C=O)c1c[c]c([N+](=O)[O-])cc1 + [H]	484
C-N	C=CC=C(C=O)c1cc[c]cc1 + O=[N+][O-]	308

## COC(=O)c1ccc(OC)nc1

bond	radicals formed	bond dissociation enthalpy (kJ/mol)
C-O	[CH3] + COc1ccc(C([O])=O)cn1	369
C-O	C[O] + COc1ccc([C]=O)cn1	420
C-C	CO[C]=O + COc1cc[c]cn1	461
C-O	COC(=O)c1cc[c]nc1 + C[O]	443
C-O	COC(=O)c1ccc([O])nc1 + [CH3]	315
C-H	[CH2]OC(=O)c1ccc(OC)nc1 + [H]	415
C-H	COC(=O)c1[c]cc(OC)nc1 + [H]	476
C-H	COC(=O)c1c[c]c(OC)nc1 + [H]	481
C-H	[CH2]Oc1ccc(C(=O)OC)cn1 + [H]	413
C-H	COC(=O)c1[c]nc(OC)cc1 + [H]	455

## N#CCNC(=O)C(N)Cl

bond	radicals formed	bond dissociation enthalpy (kJ/mol)
C-C	[C]#N + [CH2]NC(=O)C(N)Cl	458
C-N	[CH2]C#N + [NH]C(=O)C(N)Cl	359
C-N	N#CC[NH] + NC(Cl)[C]=O	413
C-C	N#CCN[C]=O + N[CH]Cl	349
C-N	N#CCNC(=O)[CH]Cl + [NH2]	348
C-Cl	N#CCNC(=O)[CH]N + [Cl]	300
C-H	N#C[CH]NC(=O)C(N)Cl + [H]	357
N-H	N#CC[N]C(=O)C(N)Cl + [H]	455
C-H	N#CCNC(=O)[C](N)Cl + [H]	349
N-H	N#CCNC(=O)C([NH])Cl + [H]	437